Calculated electron affinities of radicals (gas phase, 298.15 K, ±0.5 kcal/mol):

radical	anion	electron affinity (kcal/mol)
[NH]CNC(=O)OCN	[NH-]CNC(=O)OCN	33.1
[CH2]C(=O)NCCC(C)S	[CH2-]C(=O)NCCC(C)S	44.8
CN(C)c1cnc(C[O])cn1	CN(C)c1cnc(C[O-])cn1	50.5
CS(=O)(=O)[CH]Cc1ccncc1	CS(=O)(=O)[CH-]Cc1ccncc1	53.3
[CH2]S(=O)(=O)CCc1ccncc1	[CH2-]S(=O)(=O)CCc1ccncc1	57.1
[CH2]C(=O)NC(=O)NCl	[CH2-]C(=O)NC(=O)NCl	61.9
CC(=O)NCCC(C)[S]	CC(=O)NCCC(C)[S-]	62.9
NC[N]C(=O)OCN	NC[N-]C(=O)OCN	65.5
CC(=O)[N]CCC(C)S	CC(=O)[N-]CCC(C)S	67.8
CC(=O)NC(=O)[N]Cl	CC(=O)NC(=O)[N-]Cl	79.1
CC(=O)[N]C(=O)NCl	CC(=O)[N-]C(=O)NCl	92.0